A distorted molecule: computed positions (Å) and forces (eV/Å, ±0.009); atoms in the order of the SMILES, hydrogens last

# C#CC/C=C\Cc1ccc([N+](=O)[O-])cc1

Energy above the relaxed shape: 0.990 eV

atom  x (Å)   y (Å)   z (Å)   Fx (eV/Å)  Fy (eV/Å)  Fz (eV/Å)
C1    -3.256  2.257   0.756   -0.005     0.010      0.022
C2    -2.964  1.893   -0.355  0.012      -0.017     -0.030
C3    -2.564  1.451   -1.694  -0.021     0.025      0.003
C4    -1.144  1.847   -1.999  0.012      0.006      -0.011
C5    -0.088  1.033   -2.041  -0.010     -0.007     0.000
C6    -0.077  -0.444  -1.771  -0.007     0.000      0.006
C7    0.606   -0.759  -0.460  -0.005     0.004      0.013
C8    1.734   -1.575  -0.416  0.006      -0.013     -0.028
C9    2.362   -1.862  0.790   -0.066     0.042      -0.074
C10   1.838   -1.320  1.950   0.118      -0.200     -0.917
N11   2.494   -1.615  3.229   5.497      -5.165     -11.760
O12   3.502   -2.305  3.204   1.189      -0.909     -0.690
O13   2.054   -1.205  4.121   -6.738     6.227      13.402
C14   0.716   -0.504  1.944   0.084      -0.060     0.032
C15   0.108   -0.224  0.731   -0.030     0.034      0.002
H16   -3.525  2.581   1.731   -0.003     0.000      0.000
H17   -2.702  0.374   -1.766  0.009      -0.005     0.000
H18   -3.234  1.904   -2.427  0.006      -0.005     0.009
H19   -0.984  2.905   -2.170  -0.005     -0.011     0.005
H20   0.881   1.473   -2.248  0.006      0.004      -0.002
H21   -1.092  -0.840  -1.743  -0.001     -0.004     -0.007
H22   0.446   -0.961  -2.576  -0.001     0.004      -0.001
H23   2.128   -1.993  -1.333  -0.006     0.007      -0.002
H24   3.238   -2.490  0.839   -0.010     0.014      0.038
H25   0.343   -0.102  2.873   -0.032     0.022      -0.001
H26   -0.760  0.424   0.707   0.003      -0.007     -0.008